Heats of reaction, calculated (gas phase, 298.15 K, ±0.9 kcal/mol):

reaction	type	reaction enthalpy (kcal/mol)
CP(C)C1CCC(O)C1 + chlorine (ClCl) → CP(C)C1CCC(O)(Cl)C1 + hydrogen chloride (Cl)	chlorination of a saturated carbon	-35.6
CP(C)C1CCC2(CCc3ccncc3)CCNCC12 + chlorine (ClCl) → CP(C)C1CCC2(CCc3ccncc3)C(Cl)CNCC12 + hydrogen chloride (Cl)	chlorination of a saturated carbon	-29.0
CP(C)C1CCC2CNC2S1 + chlorine (ClCl) → CP(C)C1SC2NCC2CC1Cl + hydrogen chloride (Cl)	chlorination of a saturated carbon	-28.5
CP(C)C1CCCC(C(=O)Nc2ccncn2)N1 + chlorine (ClCl) → CP(C)C1CCCC(C(=O)Nc2ncncc2Cl)N1 + hydrogen chloride (Cl)	chlorination of the aromatic ring	-21.3
CP(C)C1CCCC(N)C1 + chlorine (ClCl) → CP(C)C1CC(N)CCC1Cl + hydrogen chloride (Cl)	chlorination of a saturated carbon	-30.9
CP(C)C1CCCC(S(=O)(=O)C2Cc3c[nH]cc3CO2)C1 + nitric acid (O[N+](=O)[O-]) → CP(C)C1CCCC(S(=O)(=O)C2Cc3c(c[nH]c3[N+](=O)[O-])CO2)C1 + water (O)	nitration of the aromatic ring with nitric acid	-30.7